C60 fullerenes with a closed shell (from a machine-learned potential, ±0.17 eV), computed

cage: C60 no. 1748, C60 no. 1638, C60 no. 779, C60 no. 926, C60 no. 929, C60 no. 942, C60 no. 1301, C60 no. 1650, C60 no. 843, C60 no. 550, C60 no. 1205, C60 no. 836, C60 no. 976, C60 no. 474, C60 no. 1038, C60 no. 625, C60 no. 1238, C60 no. 379, C60 no. 1027, C60 no. 479
pairs of pentagons that share an edge: 4, 5, 6, 6, 6, 6, 7, 7, 8, 8, 8, 8, 8, 9, 8, 9, 8, 9, 10, 12
roundness (shortest over longest axis): 0.87, 0.83, 0.70, 0.71, 0.72, 0.71, 0.76, 0.77, 0.81, 0.68, 0.67, 0.70, 0.69, 0.66, 0.67, 0.69, 0.67, 0.61, 0.66, 0.60
energy above the lowest C60 cage with a closed shell (eV): 4.07, 5.02, 5.83, 5.93, 5.99, 6.12, 6.90, 6.94, 7.49, 8.17, 8.28, 8.34, 8.41, 8.59, 8.86, 8.88, 8.92, 9.01, 9.68, 11.91

* * *

Isomers of C56 with a closed shell (machine-learned potential, ±4 kcal/mol)

{"cage": "C56 no. 520", "pairs of pentagons that share an edge": "8", "roundness (shortest over longest axis)": "0.79", "energy above the lowest C56 cage with a closed shell (kcal/mol)": "95.7"}
{"cage": "C56 no. 514", "pairs of pentagons that share an edge": "8", "roundness (shortest over longest axis)": "0.73", "energy above the lowest C56 cage with a closed shell (kcal/mol)": "96.4"}
{"cage": "C56 no. 661", "pairs of pentagons that share an edge": "7", "roundness (shortest over longest axis)": "0.74", "energy above the lowest C56 cage with a closed shell (kcal/mol)": "79.0"}
{"cage": "C56 no. 59", "pairs of pentagons that share an edge": "11", "roundness (shortest over longest axis)": "0.66", "energy above the lowest C56 cage with a closed shell (kcal/mol)": "147.0"}
{"cage": "C56 no. 429", "pairs of pentagons that share an edge": "10", "roundness (shortest over longest axis)": "0.74", "energy above the lowest C56 cage with a closed shell (kcal/mol)": "126.9"}
{"cage": "C56 no. 25", "pairs of pentagons that share an edge": "13", "roundness (shortest over longest axis)": "0.55", "energy above the lowest C56 cage with a closed shell (kcal/mol)": "207.4"}
{"cage": "C56 no. 243", "pairs of pentagons that share an edge": "9", "roundness (shortest over longest axis)": "0.67", "energy above the lowest C56 cage with a closed shell (kcal/mol)": "119.6"}
{"cage": "C56 no. 750", "pairs of pentagons that share an edge": "8", "roundness (shortest over longest axis)": "0.71", "energy above the lowest C56 cage with a closed shell (kcal/mol)": "108.9"}
{"cage": "C56 no. 568", "pairs of pentagons that share an edge": "7", "roundness (shortest over longest axis)": "0.76", "energy above the lowest C56 cage with a closed shell (kcal/mol)": "78.8"}
{"cage": "C56 no. 825", "pairs of pentagons that share an edge": "5", "roundness (shortest over longest axis)": "0.77", "energy above the lowest C56 cage with a closed shell (kcal/mol)": "32.8"}
{"cage": "C56 no. 346", "pairs of pentagons that share an edge": "9", "roundness (shortest over longest axis)": "0.68", "energy above the lowest C56 cage with a closed shell (kcal/mol)": "122.4"}
{"cage": "C56 no. 117", "pairs of pentagons that share an edge": "11", "roundness (shortest over longest axis)": "0.58", "energy above the lowest C56 cage with a closed shell (kcal/mol)": "188.8"}
{"cage": "C56 no. 53", "pairs of pentagons that share an edge": "10", "roundness (shortest over longest axis)": "0.60", "energy above the lowest C56 cage with a closed shell (kcal/mol)": "145.9"}
{"cage": "C56 no. 469", "pairs of pentagons that share an edge": "7", "roundness (shortest over longest axis)": "0.73", "energy above the lowest C56 cage with a closed shell (kcal/mol)": "85.5"}
{"cage": "C56 no. 362", "pairs of pentagons that share an edge": "9", "roundness (shortest over longest axis)": "0.73", "energy above the lowest C56 cage with a closed shell (kcal/mol)": "116.8"}
{"cage": "C56 no. 843", "pairs of pentagons that share an edge": "4", "roundness (shortest over longest axis)": "0.83", "energy above the lowest C56 cage with a closed shell (kcal/mol)": "4.1"}
{"cage": "C56 no. 67", "pairs of pentagons that share an edge": "12", "roundness (shortest over longest axis)": "0.59", "energy above the lowest C56 cage with a closed shell (kcal/mol)": "179.1"}
{"cage": "C56 no. 490", "pairs of pentagons that share an edge": "8", "roundness (shortest over longest axis)": "0.76", "energy above the lowest C56 cage with a closed shell (kcal/mol)": "97.4"}
{"cage": "C56 no. 338", "pairs of pentagons that share an edge": "11", "roundness (shortest over longest axis)": "0.61", "energy above the lowest C56 cage with a closed shell (kcal/mol)": "165.5"}
{"cage": "C56 no. 122", "pairs of pentagons that share an edge": "10", "roundness (shortest over longest axis)": "0.65", "energy above the lowest C56 cage with a closed shell (kcal/mol)": "139.1"}